Isomers of C10H20OSi (calculated, isolated molecules, 298.15 K, from a machine-learned potential, ±0.9 kJ/mol):

{"isomer": "C=C[C@H]1CCO[C@H]([Si](C)(C)C)C1", "delta_h_relative_to_the_lowest_isomer_listed_kj_per_mol": 16.0}
{"isomer": "C=C[C@H]1CCO[C@@H]([Si](C)(C)C)C1", "delta_h_relative_to_the_lowest_isomer_listed_kj_per_mol": 0.0}